Bonds broken and formed (computed, gas phase, 298.15 K, bond dissociation enthalpies in kJ/mol, ±2 kJ/mol)

N=C(N)COc1ccccc1 + hydrogen sulfide, S -> thiophenol, Sc1ccccc1 + N=C(N)CO; broken C-O in N=C(N)COc1ccccc1 422.3, S-H in hydrogen sulfide, S 380.5; formed C-S in thiophenol, Sc1ccccc1 366.4, O-H in N=C(N)CO 443.6; ΔH 802.8 - 810.0 = -7.2 kJ/mol

N=C(N)Cc1ccco1 + hydrogen fluoride, F -> N=C(N)CF + furan, c1ccoc1; broken C-C in N=C(N)Cc1ccco1 441.3, F-H in hydrogen fluoride, F 570.3; formed C-F in N=C(N)CF 437.4, C-H in furan, c1ccoc1 501.7; ΔH 1011.6 - 939.1 = 72.5 kJ/mol

COC(=O)CC(=N)O + ammonia, N -> COC(=O)C(N)C(=N)O + hydrogen, [H][H]; broken C-H in COC(=O)CC(=N)O 377.7, N-H in ammonia, N 448.6; formed C-N in COC(=O)C(N)C(=N)O 317.8, H-H in hydrogen, [H][H] 435.4; ΔH 826.3 - 753.2 = 73.1 kJ/mol

COCC(=N)O + ammonia, N -> COCN + N=CO; broken C-C in COCC(=N)O 384.6, N-H in ammonia, N 448.6; formed C-N in COCN 367.7, C-H in N=CO 427.9; ΔH 833.2 - 795.6 = 37.6 kJ/mol

CP(C)CC(=N)O + hydrogen, [H][H] -> water, O + CP(C)CC=N; broken O-C in CP(C)CC(=N)O 449.2, H-H in hydrogen, [H][H] 435.4; formed O-H in water, O 496.4, C-H in CP(C)CC=N 399.1; ΔH 884.6 - 895.5 = -10.9 kJ/mol

N=C(O)CC(=O)O + water, O -> hydrogen peroxide, OO + N=CCC(=O)O; broken O-C in N=C(O)CC(=O)O 455.1, O-H in water, O 496.4; formed O-O in hydrogen peroxide, OO 209.5, C-H in N=CCC(=O)O 408.6; ΔH 951.5 - 618.1 = 333.4 kJ/mol